Computed conformers (gas phase, atoms numbered as in the SMILES, hydrogens last, ±0.4 kJ/mol)

N#Cc1ccc([C@@H]2CC[C@@H]2c2ccco2)cc1:

conformer,shape,relative energy (kJ/mol)
1,C5-C6-C7-C8 35°; C9-C10-C11-C12 -3°,0.0
2,C5-C6-C7-C8 -175°; C9-C10-C11-C12 -12°,1.6
3,C5-C6-C7-C8 -150°; C9-C10-C11-C12 158°,1.7
4,C5-C6-C7-C8 -176°; C9-C10-C11-C12 149°,2.6
5,C5-C6-C7-C8 -16°; C9-C10-C11-C12 -11°,3.0

N#Cc1ccc([C@@H]2CC[C@@H]2c2ccncc2)cc1:

conformer,shape,relative energy (kJ/mol)
1,C5-C6-C7-C8 30°; C9-C10-C11-C12 175°,0.0
2,C5-C6-C7-C8 -175°; C9-C10-C11-C12 -30°,0.5
3,C5-C6-C7-C8 35°; C9-C10-C11-C12 -164°,3.5

NC(=O)[C@@H]1CC[C@@H]1B(O)O:

conformer,shape,relative energy (kJ/mol)
1,H11-N1-C2-O3 180°; N1-C2-C4-C5 -133°; C6-C7-B8-O9 83°; C7-B8-O9-H19 -177°; C7-B8-O10-H20 -9°; hydrogen bond O10-H···O3 1.74 Å,0.0
2,H11-N1-C2-O3 -10°; N1-C2-C4-C5 -62°; C6-C7-B8-O9 -34°; C7-B8-O9-H19 -179°; C7-B8-O10-H20 12°,14.2